Bond lengths and angles of N=C(CS)OCC1CC1, calculated (gas phase, atoms numbered as in the SMILES, hydrogens last)

bond: length (Å)
N1=C2: 1.265
C2-C3: 1.511
C3-S4: 1.802
C2-O5: 1.345
O5-C6: 1.439
C6-C7: 1.494
C7-C8: 1.501
C8-C9: 1.503
C9-C7: 1.503
N1-H10: 1.017
C3-H11: 1.087
C3-H12: 1.090
S4-H13: 1.337
C6-H14: 1.089
C6-H15: 1.089
C7-H16: 1.079
C8-H17: 1.079
C8-H18: 1.080
C9-H19: 1.078
C9-H20: 1.080

angle: value (degrees)
N1-C2-C3: 128.8
N1-C2-O5: 122.7
C3-C2-O5: 108.5
C2-C3-S4: 115.3
C2-O5-C6: 116.1
O5-C6-C7: 112.5
C6-C7-C8: 118.6
C6-C7-C9: 117.5
C8-C7-C9: 60.0
C7-C8-C9: 60.1
C8-C9-C7: 59.9